Conformers of C=C/C=C(\CCO)C(=O)C1CC1 (computed, isolated molecules, atoms numbered as in the SMILES, hydrogens last, from a machine-learned potential, ±0.4 kJ/mol)

conformer: shape | relative energy (kJ/mol)
1: C1-C2-C3-C4 178°; C3-C4-C5-C6 -85°; C4-C5-C6-O7 -67°; C5-C6-O7-H21 5°; C3-C4-C8-O9 155°; hydrogen bond O7-H···O9 1.89 Å | 0.0
2: C1-C2-C3-C4 179°; C3-C4-C5-C6 92°; C4-C5-C6-O7 -66°; C5-C6-O7-H21 66°; C3-C4-C8-O9 -167° | 2.8
3: C1-C2-C3-C4 178°; C3-C4-C5-C6 -86°; C4-C5-C6-O7 177°; C5-C6-O7-H21 172°; C3-C4-C8-O9 160° | 8.3
4: C1-C2-C3-C4 -179°; C3-C4-C5-C6 -96°; C4-C5-C6-O7 65°; C5-C6-O7-H21 -58°; C3-C4-C8-O9 -3° | 11.0